Computed tautomeric equilibria (isolated molecules, 298.15 K, ±0.4 kcal/mol)

tautomer A            tautomer B            ΔH (A to B) (kcal/mol)  ΔG (A to B) (kcal/mol)  B at equilibrium (%)
OC(F)=C(O)OCCl        O=C(OCCl)C(O)F        -30.0                   -29.6                   >99
O=C(F)C(O)OCCl        O=C(OCCl)C(O)F        -3.8                    -3.7                    >99
C=C(O)CC=CB(O)O       CC(=O)CC=CB(O)O       -14.0                   -13.0                   >99
CC(O)=CC=CB(O)O       CC(=O)CC=CB(O)O       -7.1                    -6.2                    >99
N=C(O)CCC=C(O)O       NC(=O)CCCC(=O)O       -35.4                   -36.8                   >99
NC(=O)CCC=C(O)O       NC(=O)CCCC(=O)O       -19.6                   -20.8                   >99
NC(O)=CCCC(=O)O       NC(=O)CCCC(=O)O       -19.9                   -21.3                   >99
N=C(O)CCCC(=O)O       NC(=O)CCCC(=O)O       -12.7                   -13.6                   >99
CC(O)=CC(C)C#N        CC(=O)CC(C)C#N        -11.5                   -11.8                   >99
C=C(O)CC(C)C#N        CC(=O)CC(C)C#N        -11.5                   -12.2                   >99
C=CCN=CC[N+](=O)[O-]  C=CCNC=C[N+](=O)[O-]  -6.3                    -5.3                    >99
C=CCN=CC=[N+]([O-])O  C=CCNC=C[N+](=O)[O-]  -9.8                    -10.2                   >99
C=CCNC=C=[N+]([O-])O  C=CCNC=C[N+](=O)[O-]  -44.4                   -42.9                   >99
N=C(O)c1cncs1         NC(=O)c1cncs1         -11.6                   -12.0                   >99